Geometry, computed (isolated molecules, Å, at the energy minimum)

32
C13H8N6O4S
H 1.694 1.953 1.078
C 2.446 3.260 -1.971
O -0.358 1.129 -4.087
H 2.493 3.746 2.283
N -1.840 -2.129 -0.331
H 3.133 3.942 -2.452
C 3.495 3.460 1.975
C 2.538 3.042 -0.590
H 3.660 2.398 2.143
O -1.524 0.879 -2.273
O -0.831 0.788 0.988
H -4.997 -5.052 0.372
C -3.436 -5.064 1.887
S 3.796 3.908 0.262
C 1.469 2.629 -2.719
O -0.067 -0.710 -0.520
H 1.370 2.804 -3.779
N -0.608 -3.045 1.996
H -3.895 -5.857 2.464
C 0.579 1.770 -2.089
C -0.194 0.544 0.008
C -4.065 -4.603 0.691
N -0.514 1.206 -2.878
C 0.665 1.517 -0.727
H 4.220 4.027 2.553
N -0.076 -2.096 1.296
N -2.311 -4.569 2.330
C -1.784 -3.578 1.566
N -3.571 -3.653 -0.058
C 1.645 2.162 0.021
C -2.403 -3.122 0.389
C -0.730 -1.687 0.174
SMILES: CSc1ccc([N+](=O)[O-])c(C(=O)Oc2nnc3nccnc3n2)c1

29
C13H12N2O2
H -5.355 2.897 -0.744
N -0.375 -1.556 1.608
C -2.456 -0.972 0.583
C -4.377 2.561 -1.066
H 3.608 1.067 -2.377
N -0.674 0.608 0.663
C 0.044 -0.331 1.296
C 3.755 -1.886 -0.726
H 2.751 -2.310 1.126
H 1.516 1.086 1.858
H 2.160 1.618 -0.451
C 3.998 -0.938 -1.714
H 4.631 -1.181 -2.555
C 2.945 -1.571 0.360
H 1.762 -0.548 2.510
C -1.900 0.273 0.322
O -4.487 1.013 0.775
C 2.613 0.638 -0.527
C 3.423 0.325 -1.613
H -1.972 -2.851 1.495
H 4.199 -2.869 -0.797
H -3.680 3.394 -1.118
C -3.869 1.528 -0.111
C -1.625 -1.858 1.244
C 1.464 0.022 1.633
H -3.464 -1.225 0.306
H -4.444 2.122 -2.060
C 2.372 -0.305 0.471
O -2.559 1.247 -0.393
SMILES: CC(=O)Oc1ccnc(Cc2ccccc2)n1

18
C5H8F2OS2
H 1.530 1.449 -1.643
H 2.700 0.753 -0.487
O 1.137 -1.156 0.075
H -0.486 1.225 0.929
C 2.049 0.543 -1.329
C -1.344 0.722 1.365
H -1.977 1.449 1.871
H -0.515 -1.751 -1.764
H 2.647 0.198 -2.174
S -2.295 -0.074 0.031
C -0.882 -0.300 2.372
S -1.364 0.503 -1.675
F -1.966 -0.890 2.945
H -0.243 -1.073 1.955
H 0.237 -0.645 -2.957
F -0.209 0.341 3.365
C -0.079 -0.768 -1.920
C 1.060 -0.527 -0.959
SMILES: CC(=O)CSSCC(F)F

42
C13H22N4O3
H 1.292 -1.414 -3.245
H -0.198 -1.893 -2.451
N -1.849 2.975 1.254
N 1.002 -2.242 0.075
C 3.645 1.982 -2.894
H -4.097 1.744 2.792
C 0.015 0.031 -0.366
C 1.565 -2.275 -1.278
C -1.766 0.458 2.004
H 2.438 0.733 -0.997
C -2.246 -0.448 0.865
H -0.064 0.520 -2.457
C -2.694 0.327 3.226
C 0.782 -1.443 -2.282
H 2.591 -1.908 -1.219
C -1.488 -0.266 -0.451
H -2.241 0.884 4.055
N 1.870 0.718 -1.826
H 2.562 -0.967 1.256
H 0.146 1.048 0.011
H -0.311 -0.141 3.499
O 1.697 1.185 -4.029
H 1.619 -3.317 -1.587
O 0.137 -1.109 1.806
H -3.305 -0.255 0.705
H -1.927 0.569 -1.000
H -2.704 -0.728 3.505
O 2.041 -0.305 0.787
H 3.489 3.023 -3.169
C 0.612 -0.006 -1.783
C -0.315 0.074 2.432
C -1.802 1.863 1.572
H -1.659 -1.153 -1.063
C 2.322 1.262 -2.983
H 4.090 1.935 -1.903
H 0.132 -2.756 0.127
H -2.151 -1.471 1.226
C 0.786 -0.910 0.573
H 0.384 0.890 2.251
N -4.051 0.740 2.912
H 4.327 1.545 -3.620
H -4.677 0.502 3.668
SMILES: CC(=O)N[C@H]1CCN[C@]2(O)OC[C@](C#N)(CN)CC[C@H]12

42
C13H22N4O3
N -1.596 1.865 -1.166
C 2.525 -0.079 -0.711
H -3.587 0.144 -1.685
C 1.344 -2.032 0.271
H 1.269 -0.356 2.400
C 2.219 -0.766 0.552
H 1.941 -2.911 0.496
N 2.776 0.462 -1.703
C -0.588 -0.053 0.012
C -1.407 4.266 -1.465
H 4.663 -1.565 -0.486
H -2.054 -0.484 -2.304
O -1.734 -1.228 1.809
H -1.774 -3.121 0.169
H -1.198 -0.814 2.490
O 0.212 -2.091 1.115
C -0.933 -1.397 0.664
H -0.381 1.250 1.722
H -3.590 -1.508 0.118
C -2.642 -0.317 -1.396
C -2.897 -1.651 -0.718
H 5.064 -2.505 0.781
H 1.045 -2.093 -0.775
H -2.487 0.884 0.390
H 2.203 0.994 1.784
H 3.308 -1.737 2.101
C -1.876 0.623 -0.474
H -0.006 -0.281 -0.885
H -3.353 -2.347 -1.420
C 1.501 0.209 1.499
H 0.533 1.722 0.320
C 3.553 -1.192 1.188
H 4.107 -0.292 1.476
H -2.321 4.842 -1.599
N -1.625 -2.224 -0.278
C -1.715 3.085 -0.577
C 0.241 0.857 0.916
H -1.262 1.820 -2.112
N 4.285 -2.081 0.299
O -2.059 3.225 0.585
H -0.685 4.900 -0.959
H -1.019 3.980 -2.440
SMILES: CC(=O)N[C@H]1CCN[C@@]2(O)OC[C@](C#N)(CN)CC[C@H]12

26
C13H6F2N4S
F 1.623 -3.283 -0.931
C -1.883 1.736 -2.104
C 1.372 -1.563 1.707
F 3.316 -1.914 -0.818
C -0.247 0.365 0.933
N 2.545 -3.037 3.210
H -0.197 -0.246 -1.117
C 2.974 -3.371 0.980
C -0.586 0.462 -0.398
H 3.522 -3.887 -1.031
C -3.151 3.648 -1.326
C 2.270 -2.626 1.977
C 0.626 -0.668 1.387
H -1.550 1.077 -2.894
S 3.604 -4.258 3.086
H -3.055 2.970 -3.377
H -3.810 4.472 -1.559
C -1.877 2.361 0.257
H -3.052 4.080 0.779
C 2.904 -3.166 -0.501
C -2.740 3.442 -0.036
N -1.495 2.199 1.560
N -0.704 1.231 1.894
C -2.719 2.788 -2.366
C -1.444 1.503 -0.777
N 3.754 -4.314 1.467
SMILES: FC(F)c1nsnc1C#Cc1cc2ccccc2nn1